Deprotonation enthalpies (calculated, isolated molecules, 298.15 K, ±2 kJ/mol)

NC(C=O)C(=O)OCC1CC1:

ion formed: atom; deprotonation enthalpy (kJ/mol)
N[C-](C=O)C(=O)OCC1CC1: C; 1417
[NH-]C(C=O)C(=O)OCC1CC1: N; 1574

NC(C=O)C(=O)OCCc1ccccc1:

N[C-](C=O)C(=O)OCCc1ccccc1: C; 1406
[NH-]C(C=O)C(=O)OCCc1ccccc1: N; 1567